Computed conformers of C[C@H]1CNC[C@H]2[C@@H]1CCC[C@@H]2C(=O)O (gas phase, atoms numbered as in the SMILES, hydrogens last, ±0.4 kJ/mol)

conformer: shape | ΔE (kJ/mol)
1: C10-C11-C12-O13 -96°; C11-C12-O14-H33 -176°; C1 on C2 equatorial; C11 on C6 axial; C8 on C7 equatorial; C5 on C6 equatorial; C2 on C7 axial; C12 on C11 equatorial | 0.00
2: C10-C11-C12-O13 101°; C11-C12-O14-H33 177°; C1 on C2 equatorial; C11 on C6 axial; C8 on C7 equatorial; C5 on C6 equatorial; C2 on C7 axial; C12 on C11 equatorial | 4.26
3: C10-C11-C12-O13 -25°; C11-C12-O14-H33 7°; C1 on C2 equatorial; C11 on C6 axial; C8 on C7 equatorial; C5 on C6 equatorial; C2 on C7 axial; C12 on C11 equatorial; hydrogen bond O14-H···N4 2.09 Å | 4.54
4: C10-C11-C12-O13 -127°; C11-C12-O14-H33 178°; C1 on C2 axial; C11 on C6 equatorial; C8 on C7 axial; C5 on C6 axial; C2 on C7 equatorial; C12 on C11 axial | 11.47
5: C10-C11-C12-O13 3°; C11-C12-O14-H33 -178°; C1 on C2 axial; C11 on C6 equatorial; C8 on C7 axial; C5 on C6 axial; C2 on C7 equatorial; C12 on C11 axial | 11.72